## Bond strengths (computed, gas phase, 298.15 K, ±2 kJ/mol)

### CSCOc1cccc(SC)c1

| bond | radicals formed | bond dissociation enthalpy (kJ/mol) |
| --- | --- | --- |
| C-S | [CH3] (methyl radical) + CSc1cccc(OC[S])c1 | 309.0 |
| C-S | C[S] + [CH2]Oc1cccc(SC)c1 | 296.9 |
| C-O | [CH2]SC + CSc1cccc([O])c1 | 243.7 |
| C-O | CSC[O] + CSc1c[c]ccc1 | 415.5 |
| C-S | CSCOc1c[c]ccc1 + C[S] | 360.3 |
| C-S | CSCOc1cccc([S])c1 + [CH3] (methyl radical) | 279.9 |
| C-H | [CH2]SCOc1cccc(SC)c1 + [H] (hydrogen atom) | 397.4 |
| C-H | CS[CH]Oc1cccc(SC)c1 + [H] (hydrogen atom) | 388.2 |
| C-H | CSCOc1[c]ccc(SC)c1 + [H] (hydrogen atom) | 471.4 |
| C-H | CSCOc1c[c]cc(SC)c1 + [H] (hydrogen atom) | 469.8 |
| C-H | CSCOc1cc[c]c(SC)c1 + [H] (hydrogen atom) | 473.1 |
| C-H | [CH2]Sc1cccc(OCSC)c1 + [H] (hydrogen atom) | 390.1 |
| C-H | CSCOc1[c]c(SC)ccc1 + [H] (hydrogen atom) | 462.9 |

### CSCOc1cccc([N+](=O)[O-])c1

| bond | radicals formed | bond dissociation enthalpy (kJ/mol) |
| --- | --- | --- |
| C-S | [CH3] (methyl radical) + O=[N+]([O-])c1cccc(OC[S])c1 | 311.9 |
| C-S | C[S] + [CH2]Oc1cccc([N+](=O)[O-])c1 | 300.3 |
| C-O | [CH2]SC + [O]c1cccc([N+](=O)[O-])c1 | 260.9 |
| C-O | CSC[O] + O=[N+]([O-])c1c[c]ccc1 | 420.8 |
| C-H | [CH2]SCOc1cccc([N+](=O)[O-])c1 + [H] (hydrogen atom) | 398.2 |
| C-H | CS[CH]Oc1cccc([N+](=O)[O-])c1 + [H] (hydrogen atom) | 392.4 |
| C-H | CSCOc1[c]ccc([N+](=O)[O-])c1 + [H] (hydrogen atom) | 471.7 |
| C-H | CSCOc1c[c]cc([N+](=O)[O-])c1 + [H] (hydrogen atom) | 474.7 |
| C-H | CSCOc1cc[c]c([N+](=O)[O-])c1 + [H] (hydrogen atom) | 486.8 |
| C-H | CSCOc1[c]c([N+](=O)[O-])ccc1 + [H] (hydrogen atom) | 476.0 |
| C-N | CSCOc1c[c]ccc1 + O=[N+][O-] | 308.1 |